# Proton affinities, computed (isolated molecules, 298.15 K, from a machine-learned potential, ±2 kJ/mol)

## C#CCOC(=O)CF

ion formed	atom	proton affinity (kJ/mol)
C#CCOC(=[OH+])CF	O	806
C#CC[OH+]C(=O)CF	O	729

## CS(=O)(=O)c1cc(CO)on1

ion formed	atom	proton affinity (kJ/mol)
CS(=O)(=O)c1cc(CO)o[nH+]1	N	840
CS(=O)(=[OH+])c1cc(CO)on1	O	804
CS(=O)(=O)c1cc(C[OH2+])on1	O	733

## COC(=O)c1cccc(S)c1

ion formed	atom	proton affinity (kJ/mol)
COC(=[OH+])c1cccc(S)c1	O	843
COC(=O)c1cccc([SH2+])c1	S	786
C[OH+]C(=O)c1cccc(S)c1	O	752